**Geometry (computed, isolated molecules, Å, at the energy minimum)**

17
C6H6F3NO
C -0.74 -0.76 -0.58
C 3.18 1.92 -0.78
C -1.38 -1.35 0.68
C 2.20 1.32 -1.14
F -2.30 -0.94 2.79
F -0.45 0.06 2.34
H 0.31 1.26 -2.07
C -1.61 -0.37 1.80
H -2.34 -1.75 0.38
N 0.36 -0.01 -0.41
F -2.28 0.71 1.40
H 4.04 2.45 -0.47
H 0.69 0.23 0.51
H -0.76 -2.16 1.06
H 1.27 -0.19 -2.28
O -1.20 -1.01 -1.68
C 1.01 0.59 -1.56

Structure: C#CCNC(=O)CC(F)(F)F

16
C6H7NO2
H -2.44 0.88 1.04
C 2.17 -1.55 -0.04
H -0.07 -0.51 -0.66
N 0.33 -0.04 0.13
H -1.93 2.28 0.17
H 2.35 0.53 0.23
C -2.29 0.58 -1.03
O -1.73 -0.26 -1.70
C -0.35 0.97 0.70
C 1.70 -0.29 0.54
O 0.12 1.68 1.58
C 2.56 -2.58 -0.53
H 2.90 -3.49 -0.95
H 1.74 -0.33 1.62
H -3.29 0.94 -1.34
C -1.78 1.20 0.23

Structure: C#CCNC(=O)CC=O

14
C5H6ClNO
C 0.77 -0.84 -0.84
C 0.17 -2.17 -0.89
H -0.78 -4.22 -0.96
H 0.92 -0.46 -1.86
Cl -2.19 1.58 1.32
H -0.10 2.25 2.16
H -0.53 3.11 0.67
O 1.57 1.59 0.19
C -0.34 -3.26 -0.93
C 0.41 1.23 0.37
H 1.74 -0.87 -0.37
H -1.05 -0.16 0.07
C -0.51 2.14 1.16
N -0.08 0.07 -0.09

Structure: C#CCNC(=O)CCl